A distorted molecule: computed positions (Å), displacements from the relaxed shape (Å), forces (meV/Å, ±9) and work on the way back, half of force times distance (meV); atoms in the order of the SMILES, hydrogens last

# C=CCC[C@H](Cl)COC

Positions:
C1 1.031 3.259 0.496
C2 0.106 2.438 1.012
C3 -1.057 1.913 0.237
C4 -1.027 0.422 0.062
C5 0.168 -0.068 -0.732
Cl6 0.172 0.549 -2.447
C7 0.226 -1.577 -0.877
O8 0.359 -2.126 0.444
C9 0.378 -3.512 0.431
H10 0.933 3.635 -0.526
H11 1.885 3.611 1.121
H12 0.225 2.077 1.963
H13 -1.118 2.428 -0.753
H14 -1.963 2.189 0.759
H15 -1.936 0.089 -0.464
H16 -0.980 -0.080 0.998
H17 1.051 0.299 -0.306
H18 -0.726 -1.949 -1.294
H19 1.065 -1.859 -1.478
H20 -0.555 -3.970 0.011
H21 1.271 -3.880 -0.162
H22 0.459 -3.881 1.430

Displacements:
C1 -0.004 -0.015 -0.006
C2 -0.019 0.003 0.018
C3 0.004 -0.020 0.005
C4 0.005 0.006 0.020
C5 0.003 0.014 0.010
Cl6 0.035 -0.019 -0.031
C7 0.017 0.015 -0.022
O8 0.017 -0.010 -0.002
C9 -0.012 0.013 0.005
H10 -0.024 -0.018 -0.018
H11 0.010 0.005 0.025
H12 -0.014 0.011 -0.045
H13 -0.006 0.001 -0.013
H14 0.011 0.001 -0.014
H15 0.008 0.005 -0.004
H16 0.015 -0.001 -0.017
H17 -0.040 0.016 -0.003
H18 -0.015 0.007 0.034
H19 0.009 0.035 0.001
H20 -0.029 -0.027 0.013
H21 0.028 0.002 -0.006
H22 -0.033 -0.019 -0.024

Forces:
C1 356 303 573
C2 336 921 -2563
C3 -86 1092 -689
C4 -244 -284 -1558
C5 -1055 -608 -911
Cl6 -130 50 440
C7 -997 -87 1429
O8 -145 914 -334
C9 379 -1208 -1416
H10 147 -121 386
H11 -800 -326 -729
H12 247 -780 2342
H13 153 -439 656
H14 -394 7 213
H15 178 63 247
H16 -14 -436 894
H17 1349 468 524
H18 387 111 -211
H19 478 -302 -515
H20 615 483 35
H21 -946 165 512
H22 184 12 674

Work:
C1 5
C2 25
C3 13
C4 17
C5 10
Cl6 10
C7 25
O8 5
C9 14
H10 4
H11 14
H12 59
H13 5
H14 4
H15 0
H16 7
H17 24
H18 6
H19 3
H20 15
H21 15
H22 11

Sum of the work: 290 meV. Energy above the relaxed shape: 286 meV